Geometry, computed (isolated molecules, Å, at the energy minimum)

15
C5H6N2O2
H -1.90 -1.92 2.56
C 1.15 -0.49 0.92
H 0.23 0.78 -2.72
C 1.04 1.89 -1.13
C 0.33 0.89 -1.65
O -1.60 -2.15 0.28
H -0.54 -0.96 -1.40
N 2.22 -0.76 1.25
C -1.15 -1.28 0.98
H -0.52 0.76 0.95
C -0.23 -0.17 0.47
H 1.18 2.02 -0.07
N -0.38 -0.07 -0.95
H 1.50 2.61 -1.79
O -1.36 -1.16 2.29
SMILES: C=CN[C@H](C#N)C(=O)O